**Calculated geometry (isolated molecules, Å, at the energy minimum)**

CN[C@H]1C[C@H]2C[C@@H](B(O)O)C[C@H](Br)[C@@H]2C1, C10H19BBrNO2:

Rotational constants (GHz): 0.525, 0.298, 0.212

34
C10H19BBrNO2
C 1.52 1.35 -0.78
C 0.95 -2.18 0.64
O -3.25 2.89 -1.87
C -0.93 1.90 -1.27
H 0.35 2.82 0.20
H -1.18 -2.32 0.07
H -0.62 -3.33 2.55
H 2.77 -0.96 0.79
B -2.05 3.01 -1.22
H 2.20 -2.71 2.14
C 0.43 -3.61 2.52
O -1.85 4.14 -0.47
H -3.31 2.09 -2.39
C 1.05 0.16 0.02
H -1.52 1.00 0.62
H -0.83 1.55 -2.30
H 0.76 3.25 -1.45
C -1.36 0.69 -0.42
N 1.22 -2.48 2.04
Br 2.00 0.84 -2.63
H 0.74 -3.86 3.53
C -0.47 -1.60 0.46
H -0.16 -0.73 -1.48
C 0.44 2.42 -0.82
H -2.62 4.72 -0.50
C -0.29 -0.39 -0.45
H 1.06 -3.09 0.02
H 0.90 0.55 1.04
H -0.82 -1.26 1.44
H -2.32 0.29 -0.78
H 2.46 1.76 -0.40
C 1.92 -1.09 0.12
H 2.30 -1.35 -0.86
H 0.53 -4.50 1.89

CN[C@H]1C[C@H]2C[C@H](S)CC[C@H](S(N)(=O)=O)[C@@H]2N1, C10H21N3O2S2:

Rotational constants (GHz): 0.403, 0.376, 0.226

38
C10H21N3O2S2
C -0.17 -0.49 0.66
C -2.02 1.63 -0.21
H 4.15 -2.39 -0.28
C 1.69 -1.41 -0.64
H 4.81 -0.94 0.51
H 1.96 -2.33 -1.18
C 0.81 -1.68 0.58
N -2.01 -1.08 -2.09
N 0.80 -0.61 -1.47
H 0.95 1.10 -0.23
H 3.28 -0.24 -1.09
H -2.19 2.99 1.44
S -2.75 0.46 2.65
H -0.03 -0.42 2.80
O -2.94 1.05 -2.90
H -0.49 2.10 -1.65
H 0.27 -2.62 0.46
H 0.90 0.82 1.97
H -2.32 -0.08 3.79
H 3.57 -1.88 1.31
C 3.91 -1.51 0.34
H -0.91 1.89 3.09
C -1.18 1.29 2.22
H -1.19 -0.86 0.54
C -0.93 1.20 -1.20
H -1.19 -1.67 -2.16
H -2.66 2.35 -0.72
H -0.54 2.81 0.86
H -2.65 0.78 0.03
C -0.06 0.29 1.96
H 1.42 -1.76 1.48
C -1.46 2.26 1.07
S -1.67 0.43 -2.63
O -0.67 0.42 -3.66
N 2.89 -0.66 -0.25
H 1.24 -0.21 -2.29
H -2.83 -1.43 -2.55
C 0.20 0.37 -0.57

CN[C@H]1C[C@H]2C[C@@H](S)CC[C@@H](S(N)(=O)=O)[C@@H]2N1, C10H21N3O2S2:

Rotational constants (GHz): 0.420, 0.332, 0.214

38
C10H21N3O2S2
C 0.96 1.15 -2.15
H 0.23 -2.26 -0.57
H -0.49 -0.33 -2.36
H -2.40 -3.85 -0.88
N -2.20 -3.40 0.00
O -2.25 -1.47 -1.59
H 1.98 -0.40 2.86
H -0.36 2.50 -1.36
C -0.11 -0.72 2.57
H 1.47 1.07 -3.11
O -2.74 -1.13 0.83
H 2.95 1.14 -1.26
H -1.66 1.30 -3.09
H -0.29 -1.17 3.54
C 1.34 1.11 1.49
H -1.56 3.05 -3.33
N 0.36 -0.14 -1.84
H 1.14 -2.17 1.58
C 0.12 -0.14 -0.40
C 0.09 -1.85 1.55
H -0.49 1.98 -4.24
C -0.97 2.13 -3.27
H 2.16 -0.43 0.22
S -2.00 -1.78 -0.21
S 0.98 1.21 4.21
C 1.92 1.36 -0.97
C 1.09 0.21 2.69
C -0.25 -1.54 0.09
H -0.14 1.85 3.88
C 1.45 0.40 0.15
H -0.48 -2.73 1.85
H 2.25 1.68 1.67
N 0.06 2.30 -2.26
H -1.01 -0.15 2.33
H 0.53 1.85 1.42
H 1.89 2.40 -0.65
H -0.68 0.56 -0.10
H -2.90 -3.58 0.70

CN[C@H]1C[C@@H]2CC[C@H](SC3CC3)C[C@@H]2[C@H](CO)[C@@H]1/C=N/O, C16H28N2O2S:

Rotational constants (GHz): 0.403, 0.210, 0.168

49
C16H28N2O2S
H 0.35 -3.12 -0.50
H 0.60 -2.25 3.15
H 1.36 2.02 0.29
N 0.30 2.62 -1.34
H -1.59 3.78 3.23
H -2.21 0.93 2.93
C 1.04 -2.30 -0.27
C 1.48 -2.40 1.18
H -1.41 -0.97 2.43
H -2.81 3.19 2.10
C 1.70 -1.04 -3.59
C 2.82 -1.95 -4.01
H 0.86 -0.92 -4.26
C 0.30 0.31 2.33
H -2.98 1.56 -1.15
C 1.86 -2.39 -2.94
H 1.15 -3.16 -3.21
H -3.03 2.96 3.84
C 0.28 -2.22 2.11
H -2.49 0.48 0.86
C -2.29 2.97 3.04
H 0.20 2.45 2.36
H 2.76 -2.45 -4.96
H 1.37 3.27 -2.72
H 1.95 -3.37 1.37
H -1.53 2.62 0.52
H -0.98 1.47 -2.29
H 0.52 0.22 3.39
H -3.02 -0.19 -1.30
H 1.25 0.36 1.81
H 1.08 -0.18 -0.39
C 0.35 -0.97 -0.54
C -0.87 -0.79 0.37
H 2.23 -1.63 1.38
C -0.48 -0.92 1.85
C -0.46 1.62 2.11
C -2.35 0.66 -1.19
C 0.38 2.13 -0.17
S 2.52 -2.53 -1.30
O 1.57 2.89 -1.86
O -1.54 0.68 -2.34
N -1.57 1.71 3.05
C -1.64 0.52 0.16
H 3.82 -1.69 -3.69
H 0.03 -0.91 -1.58
C -0.86 1.77 0.62
H -0.41 -3.06 1.96
H 1.96 -0.18 -3.00
H -1.57 -1.60 0.14

CN[C@H]1C[C@H]2CC[C@H]2[C@H]1C(=O)O[C@@H]1CCCCCN1, C15H26N2O2:

Rotational constants (GHz): 0.861, 0.186, 0.171

45
C15H26N2O2
H 1.71 1.55 0.10
H 0.60 -4.73 -1.00
H 0.26 -1.18 -5.12
H 0.65 4.73 2.64
H 1.36 -1.81 -1.06
H -2.16 -0.69 -0.35
C -0.61 -1.45 -4.53
H -1.38 3.70 1.66
C 0.99 1.53 0.91
C -2.00 -2.75 -2.14
H 0.55 -3.66 -2.42
H -0.55 4.26 3.84
C -1.20 -0.92 -0.83
C -0.56 3.09 2.04
C 0.30 -3.75 -1.36
H -0.88 -2.21 0.90
H -0.08 2.97 0.02
H 2.73 3.02 2.31
H -1.94 -3.30 -3.07
H 2.37 0.39 2.04
H -3.05 -2.73 -1.84
N -0.32 -1.21 -3.12
H -1.47 -0.87 -4.89
C 1.23 3.06 3.88
C 0.81 -2.57 -0.50
O 0.10 0.38 0.62
H 1.76 3.74 4.56
C 0.18 3.87 3.13
H 0.04 -0.27 -3.03
H -0.81 -2.50 -4.71
C -1.16 -3.37 -1.02
H 0.73 2.33 4.51
C -0.65 -2.18 -0.16
C 1.62 1.16 2.24
C -0.36 0.31 -0.63
O -0.12 1.15 -1.47
C 2.24 2.32 3.01
C -1.51 -1.30 -2.29
H -1.71 -4.15 -0.49
H 3.03 1.93 3.66
H -1.01 2.18 2.46
H 1.40 -2.87 0.37
N 0.32 2.78 0.93
H -2.32 -0.66 -2.68
H 0.86 0.68 2.86

CN[C@H]1C[C@@H]2CC[C@H]2[C@H]1C(=O)O[C@@H]1CCCCCN1, C15H26N2O2:

Rotational constants (GHz): 0.585, 0.251, 0.215

45
C15H26N2O2
H -1.31 4.36 3.01
C 0.05 2.75 3.38
C 1.06 -0.33 -2.46
H -2.90 -3.63 -0.89
C -1.48 1.72 0.76
C -1.82 -3.67 -1.03
C 0.36 -1.46 -3.19
C -0.88 3.53 2.45
H -0.63 2.16 0.23
H 1.14 1.69 1.85
N -0.43 0.47 2.60
H 1.36 1.06 3.47
C 0.62 1.47 2.78
C -1.05 0.38 1.33
H -1.58 -4.56 -1.62
H 0.31 0.25 -1.92
C -2.00 2.72 1.80
H -1.88 -0.32 1.41
H 2.13 0.92 -0.51
H 3.01 0.18 -3.37
H 2.59 -1.69 -2.01
H -1.36 -3.76 -0.06
H -2.58 2.20 2.56
O -0.17 -0.17 0.28
H -0.28 3.98 1.65
H 3.71 0.21 -0.94
H 1.43 -2.90 -0.34
H -2.67 3.42 1.30
C 0.11 -1.47 0.38
C 0.94 -2.02 -0.75
N -1.38 -2.43 -1.68
H -0.56 -1.18 -3.71
C 2.28 0.60 -2.68
C 1.89 -1.06 -1.44
H -2.24 1.52 0.01
C 2.66 0.27 -1.20
H 1.02 -1.95 -3.90
H 0.35 -3.46 -2.29
H -0.16 -0.45 2.91
C 0.04 -2.44 -2.00
H 0.87 3.40 3.69
H -1.91 -2.30 -2.53
H -0.50 2.47 4.29
O -0.25 -2.15 1.32
H 2.09 1.64 -2.94